# Geometry (computed, isolated molecules, Å, at the energy minimum)

## CCCCCCCC#N, C8H15N

24
C8H15N
C -2.1299 -2.1126 -2.3540
C -1.7548 -1.4864 -1.0191
C -0.3727 -0.8505 -1.0411
C 0.0278 -0.2430 0.2955
C 1.4164 0.3807 0.2596
C 1.8981 0.9019 1.6082
C 1.0191 2.0118 2.1941
C 0.8880 3.1464 1.2790
N 0.7926 4.0249 0.5333
H -1.4155 -2.8884 -2.6306
H -3.1192 -2.5664 -2.3193
H -2.1311 -1.3658 -3.1480
H -2.4936 -0.7288 -0.7459
H -1.7880 -2.2467 -0.2346
H 0.3671 -1.6025 -1.3319
H -0.3434 -0.0755 -1.8126
H -0.7157 0.5082 0.5761
H -0.0041 -1.0176 1.0687
H 2.1316 -0.3647 -0.0955
H 1.4300 1.1948 -0.4697
H 1.9223 0.0856 2.3327
H 2.9175 1.2769 1.5132
H 1.4392 2.3768 3.1303
H 0.0185 1.6407 2.4119

Rotational constants (GHz): 3.112, 0.585, 0.537

## C=CC1(OC#CC)CCCC1, C10H14O

25
C10H14O
C -0.6580 -2.7085 0.2771
C -1.2838 -1.5386 0.3771
C -0.8395 -0.2579 -0.2522
O 0.4526 -0.4254 -0.9148
C 1.4987 -0.4832 -0.1329
C 2.4952 -0.5289 0.5417
C 3.7054 -0.5886 1.3599
C -0.7822 0.9345 0.6956
C -0.6582 2.1393 -0.2408
C -1.4071 1.7315 -1.5327
C -1.7573 0.2416 -1.3628
H -1.0571 -3.5886 0.7592
H 0.2635 -2.8105 -0.2772
H -2.2047 -1.4638 0.9453
H 4.5777 -0.2991 0.7766
H 3.8740 -1.5925 1.7453
H 3.6315 0.0906 2.2076
H 0.0307 0.8464 1.4143
H -1.7232 0.9618 1.2486
H 0.3926 2.3237 -0.4576
H -1.0628 3.0444 0.2074
H -0.7736 1.8795 -2.4041
H -2.3063 2.3262 -1.6821
H -2.7890 0.1156 -1.0329
H -1.6191 -0.3499 -2.2655

Rotational constants (GHz): 1.573, 0.832, 0.638